**Enthalpies of isomers, computed (gas phase, 298.15 K)**

**C5H7BO5 (±0.2 kcal/mol)**

isomer	relative enthalpy (kcal/mol)
O=CCOC(=O)/C=C/B(O)O	3.0
O=CCOC(=O)/C=C\B(O)O	0.0

**C10H15NO (±0.2 kcal/mol)**

isomer	relative enthalpy (kcal/mol)
C#CCC/C(=N/CC(=C)C)OC	3.7
C#CCC/C(=N\CC(=C)C)OC	0.0

**C6H11NO2 (±0.19 kcal/mol)**

isomer	relative enthalpy (kcal/mol)
CC[C@H]1NC(=O)[C@H]1CO	1.6
CC[C@H]1NC(=O)[C@@H]1CO	0.0

**C17H22FN3O3 (±0.3 kcal/mol)**

isomer	relative enthalpy (kcal/mol)
CCOCN1CC[C@H]2O[C@@H](C#Cc3ccc(F)nn3)CCO[C@H]2C1	2.2
CCOCN1CC[C@H]2O[C@H](C#Cc3ccc(F)nn3)CCO[C@@H]2C1	2.2
CCOCN1CC[C@H]2O[C@H](C#Cc3ccc(F)nn3)CCO[C@H]2C1	1.6
CCOCN1CC[C@H]2O[C@@H](C#Cc3ccc(F)nn3)CCO[C@@H]2C1	0.0

**C13H20N4O2 (±0.8 kcal/mol)**

isomer	relative enthalpy (kcal/mol)
O=[N+]([O-])c1c[nH]nc1C[C@]12CCCC[C@@H]1CCNC2	37.5
O=C(N[C@H]1CCN[C@@H]2NCCC[C@H]2C1)c1cnoc1	0.0

**C12H24 (±0.2 kcal/mol)**

isomer	relative enthalpy (kcal/mol)
CC[C@H]1CC[C@H](C)[C@H](C(C)C)C1	3.0
CC[C@H]1CC[C@@H](C)[C@H](C(C)C)C1	1.7
CC[C@H]1CC[C@@H](C)[C@@H](C(C)C)C1	1.3
CC[C@H]1CC[C@H](C)[C@@H](C(C)C)C1	0.0